**Enthalpies of homolysis of O=C(OCBr)c1cccc(F)c1, computed (gas phase, 298.15 K, ±0.5 kcal/mol)**

| bond | radicals formed | enthalpy of homolysis (kcal/mol) |
| --- | --- | --- |
| C-O | O=[C]c1cccc(F)c1 + [O]CBr | 96.9 |
| C-O | [O]C(=O)c1cccc(F)c1 + [CH2]Br | 87.0 |
| C-Br | [CH2]OC(=O)c1cccc(F)c1 + [Br] | 67.6 |
| C-C | O=[C]OCBr + Fc1c[c]ccc1 | 108.3 |
| C-F | O=C(OCBr)c1c[c]ccc1 + [F] | 126.2 |
| C-H | O=C(O[CH]Br)c1cccc(F)c1 + [H] | 99.2 |
| C-H | O=C(OCBr)c1[c]ccc(F)c1 + [H] | 114.8 |
| C-H | O=C(OCBr)c1c[c]cc(F)c1 + [H] | 113.5 |
| C-H | O=C(OCBr)c1cc[c]c(F)c1 + [H] | 115.5 |
| C-H | O=C(OCBr)c1[c]c(F)ccc1 + [H] | 117.7 |